Reaction thermochemistry, calculated (gas phase, 298.15 K, ±0.7 kcal/mol):

{"reaction": "COC(=O)c1cccc(C=CCCN)c1 + Cl (hydrogen chloride) → COC(=O)c1cccc(C(Cl)CCCN)c1", "heat_of_reaction_kcal_per_mol": -11.3, "delta_g_kcal_per_mol": -0.3}
{"reaction": "COC(=O)c1cccc(C=CCCN)c1 + [H][H] (hydrogen) → COC(=O)c1cccc(CCCCN)c1", "heat_of_reaction_kcal_per_mol": -25.3, "delta_g_kcal_per_mol": -16.3}
{"reaction": "Fc1cnco1 + O[N+](=O)[O-] (nitric acid) → O=[N+]([O-])c1ncc(F)o1 + O (water)", "heat_of_reaction_kcal_per_mol": -18.2, "delta_g_kcal_per_mol": -17.1}
{"reaction": "Fc1cnco1 + ClCl (chlorine) → Fc1ocnc1Cl + Cl (hydrogen chloride)", "heat_of_reaction_kcal_per_mol": -24.4, "delta_g_kcal_per_mol": -24.0}
{"reaction": "CS(=O)(=O)C1CCSC(Cl)O1 + O (water) → CS(=O)(=O)C1CCSC(O)O1 + Cl (hydrogen chloride)", "heat_of_reaction_kcal_per_mol": -0.4, "delta_g_kcal_per_mol": 0.1}
{"reaction": "CS(=O)(=O)C1CCSC(Cl)O1 + OO (hydrogen peroxide) → CS(=O)(=O)C1CCS(=O)C(Cl)O1 + O (water)", "heat_of_reaction_kcal_per_mol": -49.3, "delta_g_kcal_per_mol": -47.9}